## Calculated bond dissociation enthalpies (gas phase, 298.15 K, from a machine-learned potential, ±2 kJ/mol)

### CCCC=CC(=O)CC=O

bond: radicals formed | bond dissociation enthalpy (kJ/mol)
C-C: [CH2]C (ethyl radical) + [CH2]C=CC(=O)CC=O | 302.0
C-C: CCCC=C[C]=O + [CH2]C=O | 314.7
C-C: [CH2]C(=O)C=CCCC + [CH]=O (formyl radical) | 320.8
C-H: CC[CH]C=CC(=O)CC=O + [H] (hydrogen atom) | 346.4
C-H: CCCC=CC(=O)C[C]=O + [H] (hydrogen atom) | 374.6
C-H: CCCC=CC(=O)[CH]C=O + [H] (hydrogen atom) | 376.5
C-C: [CH3] (methyl radical) + [CH2]CC=CC(=O)CC=O | 377.7
C-C: [CH]=CCCC + O=[C]CC=O | 411.4
C-H: C[CH]CC=CC(=O)CC=O + [H] (hydrogen atom) | 414.3
C-H: [CH2]CCC=CC(=O)CC=O + [H] (hydrogen atom) | 426.0
C-C: [CH2]CC + [CH]=CC(=O)CC=O | 428.0
C-H: CCC[C]=CC(=O)CC=O + [H] (hydrogen atom) | 448.6
C-H: CCCC=[C]C(=O)CC=O + [H] (hydrogen atom) | 469.4

### C=CCC#CCCl

C-Cl: [CH2]C#CCC=C + [Cl] (chlorine atom) | 293.9
C-H: C=C[CH]C#CCCl + [H] (hydrogen atom) | 330.1
C-H: C=CCC#C[CH]Cl + [H] (hydrogen atom) | 364.3
C-C: [CH]=C (vinyl radical) + [CH2]C#CCCl | 373.2
C-H: C=[C]CC#CCCl + [H] (hydrogen atom) | 457.0
C-C: [CH2]C=C (allyl radical) + [C]#CCCl | 464.8
C-H: [CH]=CCC#CCCl + [H] (hydrogen atom) | 469.6
C-C: [C]#CCC=C + [CH2]Cl | 503.3

### COP(=O)(O)OCCO

C-C: [CH2]OP(=O)(O)OC + [CH2]O | 384.9
C-H: COP(=O)(O)OC[CH]O + [H] (hydrogen atom) | 389.6
C-O: [CH3] (methyl radical) + [O]P(=O)(O)OCCO | 394.8
C-O: COP([O])(=O)O + [CH2]CO | 407.4
C-O: [CH2]COP(=O)(O)OC + [OH] (hydroxyl radical) | 415.8
C-H: COP(=O)(O)O[CH]CO + [H] (hydrogen atom) | 419.2
C-H: [CH2]OP(=O)(O)OCCO + [H] (hydrogen atom) | 421.0
O-H: COP(=O)(O)OCC[O] + [H] (hydrogen atom) | 456.2
O-P: C[O] (methoxy radical) + O=[P](O)OCCO | 482.5
O-P: CO[P](=O)O + [O]CCO | 487.3
O-H: COP([O])(=O)OCCO + [H] (hydrogen atom) | 490.4
O-P: CO[P](=O)OCCO + [OH] (hydroxyl radical) | 526.1